Computed conformers (gas phase, atoms numbered as in the SMILES, hydrogens last, ±0.4 kJ/mol):

c1csc([C@H]2C[C@H]3CCC[C@@H]2C3)c1

| conformer | shape | relative energy (kJ/mol) |
| --- | --- | --- |
| 1 | S3-C4-C5-C6 -178°; C6 on C7 axial; C5 on C11 axial | 0.0 |
| 2 | S3-C4-C5-C6 -171° | 21.1 |
| 3 | S3-C4-C5-C6 35° | 24.4 |

c1csc([C@H]2C[C@@H]3CCC[C@H]2C3)c1

| conformer | shape | relative energy (kJ/mol) |
| --- | --- | --- |
| 1 | S3-C4-C5-C6 -57°; C6 on C7 axial; C5 on C11 axial | 0.0 |
| 2 | S3-C4-C5-C6 -63° | 23.7 |
| 3 | S3-C4-C5-C6 146° | 25.7 |

CSc1cc(C(N)=O)cc(O)n1

| conformer | shape | relative energy (kJ/mol) |
| --- | --- | --- |
| 1 | C1-S2-C3-C4 -179°; C4-C5-C6-N7 -160°; C5-C6-N7-H17 19°; C9-C10-O11-H20 179° | 0.0 |
| 2 | C1-S2-C3-C4 179°; C4-C5-C6-N7 21°; C5-C6-N7-H17 172°; C9-C10-O11-H20 -180° | 0.1 |

C=C[C@H](CC(=O)O)OC/C=C\C1CCC1

| conformer | shape | relative energy (kJ/mol) |
| --- | --- | --- |
| 1 | C1-C2-C3-C4 105°; C2-C3-C4-C5 66°; C3-C4-C5-O6 11°; C4-C5-O7-H22 -178°; C2-C3-O8-C9 -79° | 0.0 |
| 2 | C1-C2-C3-C4 -117°; C2-C3-C4-C5 61°; C3-C4-C5-O6 -123°; C4-C5-O7-H22 -180°; C2-C3-O8-C9 -68° | 0.3 |
| 3 | C1-C2-C3-C4 -111°; C2-C3-C4-C5 61°; C3-C4-C5-O6 -120°; C4-C5-O7-H22 -179°; C2-C3-O8-C9 -156° | 1.2 |
| 4 | C1-C2-C3-C4 -111°; C2-C3-C4-C5 72°; C3-C4-C5-O6 25°; C4-C5-O7-H22 -177°; C2-C3-O8-C9 -71° | 3.5 |
| 5 | C1-C2-C3-C4 -120°; C2-C3-C4-C5 175°; C3-C4-C5-O6 -137°; C4-C5-O7-H22 -4°; C2-C3-O8-C9 -72°; hydrogen bond O7-H···O8 1.78 Å | 4.0 |

O=C(O)c1ncc2c[nH]cc2n1

| conformer | shape | relative energy (kJ/mol) |
| --- | --- | --- |
| 1 | O1-C2-O3-H13 -180°; O1-C2-C4-N5 180°; hydrogen bond O3-H···N5 1.94 Å | 0.0 |
| 2 | O1-C2-O3-H13 -180°; O1-C2-C4-N5 0°; hydrogen bond O3-H···N12 1.96 Å | 0.2 |
| 3 | O1-C2-O3-H13 0°; O1-C2-C4-N5 -1° | 13.3 |
| 4 | O1-C2-O3-H13 0°; O1-C2-C4-N5 179° | 14.5 |

COC(CC(=O)O)(OC)[S@](C)=O

| conformer | shape | relative energy (kJ/mol) |
| --- | --- | --- |
| 1 | C1-O2-C3-C4 -173°; O2-C3-C4-C5 174°; C3-C4-C5-O6 -98°; C4-C5-O7-H18 -7°; O2-C3-O8-C9 -66°; hydrogen bond O7-H···O12 1.71 Å | 0.0 |
| 2 | C1-O2-C3-C4 52°; O2-C3-C4-C5 166°; C3-C4-C5-O6 -101°; C4-C5-O7-H18 -3°; O2-C3-O8-C9 -64°; hydrogen bond O7-H···O12 1.70 Å | 9.3 |